**Calculated geometry (isolated molecules, Å, at the energy minimum)**

CCN1CCO[C@@H](Br)C1, C6H12BrNO:

Rotational constants (GHz): 1.900, 0.686, 0.593

21
CCN1CCO[C@@H](Br)C1
H -1.90 -1.14 0.21
H 0.36 -2.08 2.05
C 0.92 0.93 -1.90
O 0.74 2.11 -1.22
H -0.15 0.79 1.73
H 0.25 -1.10 -1.95
C -0.68 -1.82 1.86
H 0.80 1.15 -2.96
C -0.23 0.90 0.65
H -1.26 1.24 0.42
H 1.77 1.65 0.51
Br 2.81 0.30 -1.78
C -0.85 -1.42 0.40
C 0.76 1.95 0.20
N 0.06 -0.36 -0.01
H -0.97 -1.03 2.54
H 0.53 2.92 0.61
C -0.01 -0.17 -1.44
H -1.02 0.13 -1.76
H -0.64 -2.29 -0.23
H -1.30 -2.69 2.08

CCN1CCO[C@@H](C(=O)O)C1, C7H13NO3:

Rotational constants (GHz): 1.759, 0.754, 0.557

24
CCN1CCO[C@@H](C(=O)O)C1
H 1.34 2.22 -0.07
H -1.28 -0.24 -0.77
C -2.04 -1.42 1.54
O -1.06 0.75 1.74
H -0.21 -1.62 -0.46
O -3.04 -0.79 2.17
C 0.45 1.60 0.06
H -2.75 0.12 2.33
C 1.72 -1.10 -2.23
N 0.75 0.24 -0.38
C 0.06 1.59 1.52
C 1.18 0.25 -1.77
H -0.23 2.58 1.86
H 0.35 0.56 -2.43
H 1.96 1.00 -1.87
C -0.42 -0.59 -0.17
H 2.52 -1.42 -1.57
C -0.80 -0.57 1.30
H -0.37 2.04 -0.53
H 2.11 -1.01 -3.24
H 0.02 -1.00 1.88
H 0.90 1.24 2.13
H 0.95 -1.87 -2.24
O -2.11 -2.56 1.20

CCN1CCO[C@@H](C)C1, C7H15NO:

Rotational constants (GHz): 3.223, 1.045, 0.839

24
CCN1CCO[C@@H](C)C1
C 1.00 -1.74 0.27
C -0.78 -0.81 1.45
C 0.37 1.24 -2.89
C 0.02 1.46 -1.43
H 1.92 0.18 -0.04
O 0.47 -1.46 1.55
H 1.57 -0.72 -1.52
H -0.34 0.56 -3.35
H -1.61 0.96 0.55
H -1.48 -1.46 0.90
H -1.35 -1.50 3.39
H 0.34 2.19 -3.42
N -0.10 0.21 -0.68
H -0.58 0.09 3.38
H 0.76 2.12 -0.96
H 0.34 -2.42 -0.27
H 1.96 -2.23 0.42
H 0.03 1.16 1.22
C 1.18 -0.47 -0.54
H -0.94 1.96 -1.36
C -0.63 0.48 0.65
H 1.37 0.83 -3.01
H -2.26 -0.08 2.83
C -1.28 -0.56 2.85

CCN1CCO[C@@H](Cl)C1, C6H12ClNO:

Rotational constants (GHz): 2.000, 1.050, 0.802

21
CCN1CCO[C@@H](Cl)C1
H 2.52 -2.44 0.92
H 0.81 1.88 -0.24
C 1.56 -0.66 0.21
Cl -2.88 -0.78 -0.49
H -1.35 0.84 -2.14
C -0.65 -0.01 0.88
C -2.00 0.52 0.42
H -0.27 0.72 1.62
N 0.26 -0.17 -0.23
H 1.99 0.01 0.98
H -2.64 0.75 1.26
H -0.91 2.54 -1.86
H 0.95 -2.16 1.65
H 2.22 -0.61 -0.66
C 1.51 -2.08 0.73
H -0.81 -0.96 1.38
H 1.07 0.99 -1.76
C -0.96 1.55 -1.41
H 1.05 -2.74 -0.01
O -1.89 1.68 -0.33
C 0.39 1.11 -0.91

CCN1CCO[C@@H](N(C)C)C1, C8H18N2O:

Rotational constants (GHz): 2.347, 0.612, 0.546

29
CCN1CCO[C@@H](N(C)C)C1
C -1.35 -0.89 1.12
H -2.45 0.15 -4.08
H -0.90 -1.93 -0.70
N -0.95 0.16 -1.02
C -1.46 -1.04 -0.38
N 1.83 0.78 1.38
H 2.52 -1.21 1.72
H -2.51 -1.18 -0.65
H 3.76 0.04 1.52
C 0.44 0.36 -0.61
C 0.51 0.51 0.90
H -0.50 0.95 -2.87
O -0.01 -0.67 1.52
H -3.00 0.93 -2.60
H 2.87 -0.53 0.12
H -1.98 -0.06 1.45
H 1.53 0.34 3.45
H -2.98 -0.83 -2.73
C 2.79 -0.29 1.17
C 1.81 1.17 2.79
H -0.13 1.36 1.18
H -0.49 -0.81 -2.84
H 1.07 -0.48 -0.93
H 0.82 1.27 -1.07
H 1.10 1.99 2.93
C -2.45 0.08 -2.99
H 2.80 1.52 3.07
H -1.68 -1.80 1.62
C -1.02 0.08 -2.47

CCN1CCO[C@@H](NC(C)=O)C1, C8H16N2O2:

Rotational constants (GHz): 1.652, 0.526, 0.469

28
CCN1CCO[C@@H](NC(C)=O)C1
H 2.27 1.72 -0.44
H 0.47 1.79 0.89
O -2.16 0.13 -0.34
C -1.37 -0.92 2.62
H 0.11 -0.86 1.18
C -0.29 0.13 -1.88
H 0.26 -0.52 -2.56
H 3.00 -0.45 -1.46
C -1.31 0.60 0.69
N 0.60 0.57 -0.80
C -0.18 1.42 0.09
H 1.44 2.14 -1.94
H 3.63 0.97 -2.31
C -0.65 -2.04 3.33
H -1.95 1.20 1.34
H 2.30 0.05 -3.00
H -0.61 2.28 -0.44
C 2.72 0.41 -2.07
H 0.22 -2.41 2.78
O -2.41 -0.45 3.04
H -2.18 -0.87 -2.08
C -1.46 -0.63 -1.30
H -1.35 -2.85 3.49
H -0.32 -1.67 4.30
H -1.11 -1.57 -0.85
H -0.65 1.00 -2.46
N -0.76 -0.46 1.48
C 1.76 1.30 -1.31